Computed conformers (isolated molecules, atoms numbered as in the SMILES, hydrogens last, from a machine-learned potential, ±0.4 kJ/mol):

COC[C@H]1C[C@@H]1C(F)F

conformer: shape | ΔE (kJ/mol)
1: C1-O2-C3-C4 -180°; O2-C3-C4-C5 -36°; C5-C6-C7-F8 -36° | 0.00
2: C1-O2-C3-C4 177°; O2-C3-C4-C5 81°; C5-C6-C7-F8 -35° | 2.24
3: C1-O2-C3-C4 68°; O2-C3-C4-C5 -163°; C5-C6-C7-F8 -156° | 2.58
4: C1-O2-C3-C4 -177°; O2-C3-C4-C5 -150°; C5-C6-C7-F8 -35° | 3.61
5: C1-O2-C3-C4 -71°; O2-C3-C4-C5 -145°; C5-C6-C7-F8 82° | 4.01

COC[C@H]1C[C@H]1C1CC1

1: C1-O2-C3-C4 -180°; O2-C3-C4-C5 -149°; C5-C6-C7-C8 -76° | 0.00
2: C1-O2-C3-C4 -180°; O2-C3-C4-C5 83°; C5-C6-C7-C8 -1° | 2.85
3: C1-O2-C3-C4 -179°; O2-C3-C4-C5 -153°; C5-C6-C7-C8 -116° | 3.15
4: C1-O2-C3-C4 70°; O2-C3-C4-C5 -171°; C5-C6-C7-C8 4° | 3.65
5: C1-O2-C3-C4 -69°; O2-C3-C4-C5 95°; C5-C6-C7-C8 -2° | 4.85

COC[C@H]1C[C@@H]1C1CC1

1: C1-O2-C3-C4 180°; O2-C3-C4-C5 -154°; C5-C6-C7-C8 -58° | 0.00
2: C1-O2-C3-C4 -179°; O2-C3-C4-C5 -152°; C5-C6-C7-C8 58° | 0.79